Calculated bonds broken and formed (isolated molecules, 298.15 K, bond dissociation enthalpies in kJ/mol, from a machine-learned potential, ±2 kJ/mol)

C=Cc1cnc(C#N)nc1 + [H][H] (hydrogen) -> N#Cc1ncccn1 + C=C (ethylene)
Broken: C-C in C=Cc1cnc(C#N)nc1 495.4, H-H in [H][H] (hydrogen) 435.4
Formed: C-H in N#Cc1ncccn1 481.7, C-H in C=C (ethylene) 462.1
ΔH = 930.8 - 943.8 = -13.0 kJ/mol